Bond dissociation enthalpies (calculated, gas phase, 298.15 K, machine-learned potential, ±0.02 eV)

CN(CS(C)(=O)=O)C(=O)CCl

bond  radicals formed                                    bond dissociation enthalpy (eV)
C-N   methyl radical ([CH3]) + CS(=O)(=O)C[N]C(=O)CCl    3.966
C-N   C[N]C(=O)CCl + [CH2]S(C)(=O)=O                     4.047
C-S   [CH2]N(C)C(=O)CCl + C[S](=O)=O                     2.824
C-S   CN(C[S](=O)=O)C(=O)CCl + methyl radical ([CH3])    3.104
C-N   C[N]CS(C)(=O)=O + O=[C]CCl                         3.969
C-C   CN([C]=O)CS(C)(=O)=O + [CH2]Cl                     3.584
C-Cl  [CH2]C(=O)N(C)CS(C)(=O)=O + chlorine atom ([Cl])   3.367
C-H   [CH2]N(CS(C)(=O)=O)C(=O)CCl + hydrogen atom ([H])  4.140
C-H   CN([CH]S(C)(=O)=O)C(=O)CCl + hydrogen atom ([H])   4.215
C-H   [CH2]S(=O)(=O)CN(C)C(=O)CCl + hydrogen atom ([H])  4.526
C-H   CN(CS(C)(=O)=O)C(=O)[CH]Cl + hydrogen atom ([H])   4.040

CN(CS(C)(=O)=O)C(=O)CN

bond  radicals formed                                    bond dissociation enthalpy (eV)
C-N   methyl radical ([CH3]) + CS(=O)(=O)C[N]C(=O)CN     4.000
C-N   C[N]C(=O)CN + [CH2]S(C)(=O)=O                      4.043
C-S   [CH2]N(C)C(=O)CN + C[S](=O)=O                      2.805
C-S   CN(C[S](=O)=O)C(=O)CN + methyl radical ([CH3])     3.080
C-N   C[N]CS(C)(=O)=O + NC[C]=O                          3.965
C-C   CN([C]=O)CS(C)(=O)=O + [CH2]N                      3.493
C-N   [CH2]C(=O)N(C)CS(C)(=O)=O + amino radical ([NH2])  3.584
C-H   [CH2]N(CS(C)(=O)=O)C(=O)CN + hydrogen atom ([H])   4.101
C-H   CN([CH]S(C)(=O)=O)C(=O)CN + hydrogen atom ([H])    4.197
C-H   [CH2]S(=O)(=O)CN(C)C(=O)CN + hydrogen atom ([H])   4.522
C-H   CN(CS(C)(=O)=O)C(=O)[CH]N + hydrogen atom ([H])    3.458
N-H   CN(CS(C)(=O)=O)C(=O)C[NH] + hydrogen atom ([H])    4.350

CN(CS(C)(=O)=O)C(=O)CO

bond  radicals formed                                      bond dissociation enthalpy (eV)
C-N   methyl radical ([CH3]) + CS(=O)(=O)C[N]C(=O)CO       4.068
C-N   C[N]C(=O)CO + [CH2]S(C)(=O)=O                        4.089
C-S   [CH2]N(C)C(=O)CO + C[S](=O)=O                        2.797
C-S   CN(C[S](=O)=O)C(=O)CO + methyl radical ([CH3])       3.107
C-N   C[N]CS(C)(=O)=O + O=[C]CO                            4.103
C-C   CN([C]=O)CS(C)(=O)=O + [CH2]O                        3.722
C-O   [CH2]C(=O)N(C)CS(C)(=O)=O + hydroxyl radical ([OH])  3.998
C-H   [CH2]N(CS(C)(=O)=O)C(=O)CO + hydrogen atom ([H])     4.124
C-H   CN([CH]S(C)(=O)=O)C(=O)CO + hydrogen atom ([H])      4.254
C-H   [CH2]S(=O)(=O)CN(C)C(=O)CO + hydrogen atom ([H])     4.522
C-H   CN(CS(C)(=O)=O)C(=O)[CH]O + hydrogen atom ([H])      3.658
O-H   CN(CS(C)(=O)=O)C(=O)C[O] + hydrogen atom ([H])       4.751

CN(CS(C)(=O)=O)C(=O)C[N+](=O)[O-]

bond  radicals formed                                              bond dissociation enthalpy (eV)
C-N   methyl radical ([CH3]) + CS(=O)(=O)C[N]C(=O)C[N+](=O)[O-]    4.090
C-N   C[N]C(=O)C[N+](=O)[O-] + [CH2]S(C)(=O)=O                     4.085
C-S   [CH2]N(C)C(=O)C[N+](=O)[O-] + C[S](=O)=O                     2.844
C-S   CN(C[S](=O)=O)C(=O)C[N+](=O)[O-] + methyl radical ([CH3])    3.184
C-N   C[N]CS(C)(=O)=O + O=[C]C[N+](=O)[O-]                         4.056
C-C   CN([C]=O)CS(C)(=O)=O + [CH2][N+](=O)[O-]                     3.610
C-H   [CH2]N(CS(C)(=O)=O)C(=O)C[N+](=O)[O-] + hydrogen atom ([H])  4.130
C-H   CN([CH]S(C)(=O)=O)C(=O)C[N+](=O)[O-] + hydrogen atom ([H])   4.282
C-H   [CH2]S(=O)(=O)CN(C)C(=O)C[N+](=O)[O-] + hydrogen atom ([H])  4.565
C-H   CN(CS(C)(=O)=O)C(=O)[CH][N+](=O)[O-] + hydrogen atom ([H])   4.244
C-N   [CH2]C(=O)N(C)CS(C)(=O)=O + O=[N+][O-]                       2.310

CN(CS(C)(=O)=O)C(=O)Cc1ccccc1

bond  radicals formed                                          bond dissociation enthalpy (eV)
C-N   methyl radical ([CH3]) + CS(=O)(=O)C[N]C(=O)Cc1ccccc1    3.971
C-N   C[N]C(=O)Cc1ccccc1 + [CH2]S(C)(=O)=O                     4.064
C-S   [CH2]N(C)C(=O)Cc1ccccc1 + C[S](=O)=O                     2.841
C-S   CN(C[S](=O)=O)C(=O)Cc1ccccc1 + methyl radical ([CH3])    3.093
C-N   C[N]CS(C)(=O)=O + O=[C]Cc1ccccc1                         4.036
C-C   CN([C]=O)CS(C)(=O)=O + benzyl radical ([CH2]c1ccccc1)    3.281
C-C   [CH2]C(=O)N(C)CS(C)(=O)=O + phenyl radical ([c]1ccccc1)  4.322
C-H   [CH2]N(CS(C)(=O)=O)C(=O)Cc1ccccc1 + hydrogen atom ([H])  4.098
C-H   CN([CH]S(C)(=O)=O)C(=O)Cc1ccccc1 + hydrogen atom ([H])   4.120
C-H   [CH2]S(=O)(=O)CN(C)C(=O)Cc1ccccc1 + hydrogen atom ([H])  4.523
C-H   CN(CS(C)(=O)=O)C(=O)[CH]c1ccccc1 + hydrogen atom ([H])   3.731
C-H   CN(CS(C)(=O)=O)C(=O)Cc1[c]cccc1 + hydrogen atom ([H])    4.882
C-H   CN(CS(C)(=O)=O)C(=O)Cc1c[c]ccc1 + hydrogen atom ([H])    4.877
C-H   CN(CS(C)(=O)=O)C(=O)Cc1cc[c]cc1 + hydrogen atom ([H])    4.904

CN(CS)C(=O)CC#N

bond  radicals formed                               bond dissociation enthalpy (eV)
C-N   methyl radical ([CH3]) + N#CCC(=O)[N]CS       3.929
C-N   C[N]C(=O)CC#N + [CH2]S                        3.704
C-S   [CH2]N(C)C(=O)CC#N + sulfanyl radical ([SH])  2.981
C-N   C[N]CS + N#CC[C]=O                            4.077
C-C   CN([C]=O)CS + [CH2]C#N                        3.353
C-C   [CH2]C(=O)N(C)CS + [C]#N                      4.975
C-H   [CH2]N(CS)C(=O)CC#N + hydrogen atom ([H])     4.127
C-H   CN([CH]S)C(=O)CC#N + hydrogen atom ([H])      4.068
S-H   CN(C[S])C(=O)CC#N + hydrogen atom ([H])       3.838
C-H   CN(CS)C(=O)[CH]C#N + hydrogen atom ([H])      4.017

CN(CS)C(=O)CC(F)(F)F

bond  radicals formed                                    bond dissociation enthalpy (eV)
C-N   methyl radical ([CH3]) + O=C(CC(F)(F)F)[N]CS       3.892
C-N   C[N]C(=O)CC(F)(F)F + [CH2]S                        3.667
C-S   [CH2]N(C)C(=O)CC(F)(F)F + sulfanyl radical ([SH])  2.976
C-N   C[N]CS + O=[C]CC(F)(F)F                            3.992
C-C   CN([C]=O)CS + [CH2]C(F)(F)F                        3.721
C-C   [CH2]C(=O)N(C)CS + F[C](F)F                        4.076
C-F   CN(CS)C(=O)C[C](F)F + fluorine atom ([F])          5.479
C-H   [CH2]N(CS)C(=O)CC(F)(F)F + hydrogen atom ([H])     4.090
C-H   CN([CH]S)C(=O)CC(F)(F)F + hydrogen atom ([H])      4.108
S-H   CN(C[S])C(=O)CC(F)(F)F + hydrogen atom ([H])       3.839
C-H   CN(CS)C(=O)[CH]C(F)(F)F + hydrogen atom ([H])      4.348

CN(CS)C(=O)CCN

bond  radicals formed                              bond dissociation enthalpy (eV)
C-N   methyl radical ([CH3]) + NCCC(=O)[N]CS       3.908
C-N   C[N]C(=O)CCN + [CH2]S                        3.707
C-S   [CH2]N(C)C(=O)CCN + sulfanyl radical ([SH])  2.950
C-N   C[N]CS + NCC[C]=O                            4.013
C-C   CN([C]=O)CS + [CH2]CN                        3.848
C-C   [CH2]C(=O)N(C)CS + [CH2]N                    3.508
C-N   [CH2]CC(=O)N(C)CS + amino radical ([NH2])    3.789
C-H   [CH2]N(CS)C(=O)CCN + hydrogen atom ([H])     4.049
C-H   CN([CH]S)C(=O)CCN + hydrogen atom ([H])      4.022
S-H   CN(C[S])C(=O)CCN + hydrogen atom ([H])       3.826
C-H   CN(CS)C(=O)[CH]CN + hydrogen atom ([H])      4.150
C-H   CN(CS)C(=O)C[CH]N + hydrogen atom ([H])      4.075
N-H   CN(CS)C(=O)CC[NH] + hydrogen atom ([H])      4.370